Reaction thermochemistry, computed (isolated molecules, 298.15 K, machine-learned potential, ±0.03 eV):

reaction	type	reaction enthalpy (eV)	Gibbs energy of reaction (eV)
Cc1cscc1F + chlorine (ClCl) = Cc1csc(Cl)c1F + hydrogen chloride (Cl)	chlorination of the aromatic ring	-1.032	-1.017
Cc1cscc1F + chlorine (ClCl) = Fc1cscc1CCl + hydrogen chloride (Cl)	chlorination of a saturated carbon	-1.122	-1.097
Cc1cscc1F + nitric acid (O[N+](=O)[O-]) = Cc1c(F)csc1[N+](=O)[O-] + water (O)	nitration of the aromatic ring with nitric acid	-1.129	-1.061
Cc1cscc1F + nitric acid (O[N+](=O)[O-]) = Cc1csc([N+](=O)[O-])c1F + water (O)	nitration of the aromatic ring with nitric acid	-0.986	-0.933
Cc1cscc1N + chlorine (ClCl) = Nc1cscc1CCl + hydrogen chloride (Cl)	chlorination of a saturated carbon	-1.241	-1.207
Cc1cscc1N + nitric acid (O[N+](=O)[O-]) = Cc1csc([N+](=O)[O-])c1N + water (O)	nitration of the aromatic ring with nitric acid	-1.456	-1.378
Cc1cscc1N + chlorine (ClCl) = Cc1csc(Cl)c1N + hydrogen chloride (Cl)	chlorination of the aromatic ring	-1.178	-1.160
Cc1cscc1N + chlorine (ClCl) = Cc1c(N)csc1Cl + hydrogen chloride (Cl)	chlorination of the aromatic ring	-1.145	-1.132
Cc1cscc1N + nitric acid (O[N+](=O)[O-]) = Cc1c(N)csc1[N+](=O)[O-] + water (O)	nitration of the aromatic ring with nitric acid	-1.163	-1.122
Cc1cscc1O + chlorine (ClCl) = Oc1cscc1CCl + hydrogen chloride (Cl)	chlorination of a saturated carbon	-1.205	-1.163
Cc1cscc1O + nitric acid (O[N+](=O)[O-]) = Cc1c(O)csc1[N+](=O)[O-] + water (O)	nitration of the aromatic ring with nitric acid	-1.155	-1.093
Cc1cscc1O + chlorine (ClCl) = Cc1csc(Cl)c1O + hydrogen chloride (Cl)	chlorination of the aromatic ring	-1.168	-1.148
Cc1cscc1O + nitric acid (O[N+](=O)[O-]) = Cc1csc([N+](=O)[O-])c1O + water (O)	nitration of the aromatic ring with nitric acid	-1.466	-1.379
Cc1cscc1[N+](=O)[O-] + 3 hydrogen ([H][H]) = Cc1cscc1N + 2 water (O)	reduction of the nitro group with hydrogen	-4.726	-4.599
Cc1cscc1[N+](=O)[O-] + chlorine (ClCl) = O=[N+]([O-])c1cscc1CCl + hydrogen chloride (Cl)	chlorination of a saturated carbon	-1.142	-1.113
Cc1cscc1[N+](=O)[O-] + chlorine (ClCl) = Cc1c([N+](=O)[O-])csc1Cl + hydrogen chloride (Cl)	chlorination of the aromatic ring	-1.085	-1.069
Cc1cscc1[N+](=O)[O-] + nitric acid (O[N+](=O)[O-]) = Cc1csc([N+](=O)[O-])c1[N+](=O)[O-] + water (O)	nitration of the aromatic ring with nitric acid	-0.739	-0.708
Cc1cscc1[N+](=O)[O-] + nitric acid (O[N+](=O)[O-]) = Cc1c([N+](=O)[O-])csc1[N+](=O)[O-] + water (O)	nitration of the aromatic ring with nitric acid	-0.984	-0.930
Cc1cscc1[N+](=O)[O-] + chlorine (ClCl) = Cc1csc(Cl)c1[N+](=O)[O-] + hydrogen chloride (Cl)	chlorination of the aromatic ring	-0.906	-0.891